**Computed effects of one substituent (gas phase, 298.15 K, ±0.6 kcal/mol)**

Bond dissociation enthalpy

substituent	molecule	product	bond dissociation enthalpy (kcal/mol)
phenyl	COC(=O)CC(=O)N(C)Cc1ccccc1	COC(=O)CC(=O)[N]Cc1ccccc1 + [CH3]	89.7
dimethylamino	COC(=O)CC(=O)N(C)CN(C)C	COC(=O)CC(=O)[N]CN(C)C + [CH3]	88.1
formyl	COC(=O)CC(=O)N(C)CC=O	COC(=O)CC(=O)[N]CC=O + [CH3]	91.7
carboxy	COC(=O)CC(=O)N(C)CC(=O)O	COC(=O)CC(=O)[N]CC(=O)O + [CH3]	93.1
methyl	CCN(C)C(=O)CC(=O)OC	CC[N]C(=O)CC(=O)OC + [CH3]	89.0

substituent	molecule	product	bond dissociation enthalpy (kcal/mol)
cyano	N#CNC(C(=O)O)c1ccco1	N#CN[C](C(=O)O)c1ccco1 + [H]	79.0
cyclopropyl	O=C(O)C(NC1CC1)c1ccco1	O=C(O)[C](NC1CC1)c1ccco1 + [H]	77.8
H	NC(C(=O)O)c1ccco1	N[C](C(=O)O)c1ccco1 + [H]	73.7
4-pyridyl	O=C(O)C(Nc1ccncc1)c1ccco1	O=C(O)[C](Nc1ccncc1)c1ccco1 + [H]	76.8
carboxy	O=C(O)NC(C(=O)O)c1ccco1	O=C(O)N[C](C(=O)O)c1ccco1 + [H]	78.4

Proton affinity

substituent	molecule	product	proton affinity (kcal/mol)
methoxy	COC1CN(c2ccccc2)CCO1	COC1C[NH+](c2ccccc2)CCO1	230.0
fluoro	FC1CN(c2ccccc2)CCO1	FC1C[NH+](c2ccccc2)CCO1	222.3
bromo	BrC1CN(c2ccccc2)CCO1	BrC1C[NH+](c2ccccc2)CCO1	223.1
hydroxymethyl	OCC1CN(c2ccccc2)CCO1	OCC1C[NH+](c2ccccc2)CCO1	227.5
methyl	CC1CN(c2ccccc2)CCO1	CC1C[NH+](c2ccccc2)CCO1	226.0